Calculated isomers (isolated molecules, 298.15 K)

**C11H12FNO2 (±1 kJ/mol)**

isomer,relative enthalpy (kJ/mol)
CC(=O)NCO/C=C\c1ccc(F)cc1,0.0
CC(=O)NCO/C=C/c1ccc(F)cc1,3.3

**C9H16O (±0.8 kJ/mol)**

isomer,relative enthalpy (kJ/mol)
CCO[C@@H]1CC[C@H]2CC[C@H]21,0.0
CCO[C@@H]1CC[C@@H]2CC[C@@H]21,1.2
CCO[C@@H]1CC[C@@H]2CC[C@H]21,83.6
CCO[C@@H]1CC[C@H]2CC[C@@H]21,84.0

**C20H25NO (±1.3 kJ/mol)**

isomer,relative enthalpy (kJ/mol)
ON/C(=C/C1CCCCCCC1)c1cccc2ccccc12,0.0
ON/C(=C\C1CCCCCCC1)c1cccc2ccccc12,10.5

**C8H14O (±1.7 kJ/mol)**

isomer,relative enthalpy (kJ/mol)
C[C@@H]1C=CCC[C@H]1CO,0.0
COC[C@@H]1CC=CCC1,41.1
COC[C@@H]1C=CCCC1,43.1
CC(C)(C)C1=C[C@@H](O)C1,80.7
CC(C)C1=C[C@@H](CO)C1,97.4
CC[C@@H]1C=C(CCO)C1,101.4
CCC1=C[C@@H](CCO)C1,106.5
COC1=C[C@@H](C(C)C)C1,113.3
CCC1=C[C@@H](COC)C1,144.9
CC[C@@H]1C=C(COC)C1,150.8
COC[C@@H]1C=C1C(C)C,234.4
COCC1=C[C@@H]1C(C)C,245.9

**C7H16N2OSi (±0.9 kJ/mol)**

isomer,relative enthalpy (kJ/mol)
C/N=C(/CC(N)=O)[Si](C)(C)C,0.0
C/N=C(\CC(N)=O)[Si](C)(C)C,6.5

**C7H10N2O (±1.9 kJ/mol)**

isomer,relative enthalpy (kJ/mol)
CN(C)n1ccc(=O)cc1,0.0
C#CCNC(=O)NC(=C)C,7.7
C=CCNC(=O)NC#CC,16.9

**C10H14F4N6O (±1.3 kJ/mol)**

isomer,relative enthalpy (kJ/mol)
C[C@@]1([C@@H](Nc2cnncn2)N(O)C(F)F)C[C@H](C(F)F)N1,0.0
C[C@@]1([C@H](Nc2cnncn2)N(O)C(F)F)C[C@@H](C(F)F)N1,11.0
C[C@@]1([C@@H](Nc2cnncn2)N(O)C(F)F)C[C@@H](C(F)F)N1,12.6
C[C@@]1([C@H](Nc2cnncn2)N(O)C(F)F)C[C@H](C(F)F)N1,13.4

**C6H10O (±0.7 kJ/mol)**

isomer,relative enthalpy (kJ/mol)
C/C=C/CC(C)=O,0.0
C/C=C\CC(C)=O,4.2